## Geometry (calculated, gas phase, Å, at the energy minimum)

20
C5H9NO5
O 2.768 1.640 -2.102
H -2.129 -2.395 -1.162
H -2.400 1.119 1.695
H -0.834 -2.679 0.021
C 1.950 0.764 -1.495
C -1.370 -1.917 -0.552
N -1.915 0.379 2.188
H 2.720 1.456 -3.048
O -0.565 1.522 -0.061
H 2.969 0.702 0.374
C 1.986 0.976 0.001
O 1.055 0.137 0.658
O -2.050 -1.021 0.316
H -0.610 -1.175 1.775
H 1.792 2.025 0.215
O 1.312 -0.072 -2.069
H -2.602 -0.193 2.659
C -1.188 -0.410 1.251
C -0.227 0.536 0.534
H -0.661 -1.394 -1.197
SMILES: CO[C@H](N)C(=O)OCC(=O)O

29
C8H17NO3
C -0.801 1.167 1.792
H -0.892 3.440 0.262
H -0.369 0.529 2.565
H -1.347 1.972 2.285
H -2.340 -2.166 -0.245
H -0.926 -2.244 0.826
C 0.744 -1.287 -1.071
H 2.058 2.985 1.102
H -1.155 -1.491 -2.068
O 1.896 -1.608 -0.941
H 0.432 3.048 -0.837
C 0.288 1.743 0.890
C 1.264 2.569 1.723
O -0.712 -3.199 -1.015
H 1.871 1.003 -0.396
C -0.288 -2.115 -1.834
O 0.194 -0.193 -0.534
H 1.204 -3.032 -2.797
H -1.898 -3.700 0.538
H 1.725 1.965 2.506
C 1.086 0.617 0.256
H 1.551 -0.015 1.013
H 0.742 3.398 2.201
C -1.508 -2.795 0.083
H -1.512 0.575 1.217
N 0.327 -2.581 -3.025
H -1.023 2.045 -0.813
H -0.274 -3.247 -3.490
C -0.337 2.619 -0.192
SMILES: CO[C@H](N)C(=O)OCC(C)(C)C

24
C7H13NO3
N 1.109 0.399 -3.294
H 1.541 1.147 -3.818
C 1.212 0.653 -1.902
C 0.184 -1.696 0.785
H -2.206 -0.376 0.526
H -2.046 0.682 2.004
H 0.122 -0.418 2.554
H 2.087 2.217 -0.025
H 0.917 -2.380 1.205
H -0.521 -2.246 0.165
C -0.524 -0.927 1.851
C -1.805 -1.490 2.403
O -0.739 -0.716 -1.550
H 0.134 0.334 -3.554
H 0.440 1.783 0.479
O 0.735 1.955 -1.578
H 0.768 3.401 -0.173
H -1.988 -1.372 3.460
C -1.836 -0.266 1.533
H 2.250 0.566 -1.570
H -2.167 -2.414 1.978
C 0.353 -0.378 -1.173
O 0.955 -0.809 -0.058
C 1.024 2.349 -0.249
SMILES: CO[C@H](N)C(=O)OCC1CC1

18
C4H9NO4
H 1.973 -2.108 1.586
O -0.402 -0.132 -1.324
H -1.506 0.696 1.132
O 1.314 1.004 -0.422
H -1.905 -1.004 1.460
H -1.629 0.124 2.807
C 0.558 0.062 -0.415
H 0.531 0.926 -2.813
N 1.908 -1.452 0.820
C -0.450 0.891 -2.342
C -1.320 -0.146 1.803
C 0.565 -1.014 0.667
H 2.501 -0.657 1.022
H -0.079 2.458 -1.344
H -1.214 0.553 -3.031
H -0.072 -1.845 0.352
O 0.059 -0.467 1.872
O -0.834 2.112 -1.831
SMILES: CO[C@H](N)C(=O)OCO

18
C4H9NO3S
H 1.012 0.902 2.893
N -2.395 -0.095 0.367
S 2.570 -1.271 -1.408
H 2.544 0.004 -1.810
H 1.436 0.807 1.174
H -1.334 1.680 0.362
H 0.464 2.172 1.773
O -0.525 0.347 1.708
O -0.043 -1.129 -0.690
H -2.237 -1.086 0.493
C -1.161 0.607 0.472
H 0.705 -2.668 -1.743
C 0.661 1.102 1.886
C -0.256 0.196 -0.686
H -3.032 0.219 1.086
O 0.225 0.959 -1.482
H 0.536 -1.152 -2.671
C 0.830 -1.592 -1.724
SMILES: CO[C@H](N)C(=O)OCS